Electron affinities of radicals (calculated, isolated molecules, 298.15 K, ±1.9 kJ/mol)

radical	anion	electron affinity (kJ/mol)
C=CN1C=C[N]C=C1	C=CN1C=C[N-]C=C1	75.4